# Electron affinities of radicals (computed, gas phase, 298.15 K, ±2 kJ/mol)

radical	anion	electron affinity (kJ/mol)
[CH2]C(=O)COC(=O)O	[CH2-]C(=O)COC(=O)O	212
CC(=O)COC([O])=O	CC(=O)COC(=O)[O-]	398
[CH2]C(=O)OCOC(=O)O	[CH2-]C(=O)OCOC(=O)O	222
CC(=O)OCOC([O])=O	CC(=O)OCOC(=O)[O-]	392